A distorted molecule, calculated positions (Å) and forces (kJ/mol/Å, ±0.9). Atoms in the order of the SMILES, hydrogens last

**C/N=C(/CCl)CC(=O)O**

Energy above the relaxed shape: 66.4 kJ/mol

{"atoms": ["C", "N", "C", "C", "Cl", "C", "C", "O", "O", "H", "H", "H", "H", "H", "H", "H", "H"],
 "positions": [[-1.011, -0.831, -1.859], [-1.249, 0.359, -1.095], [-0.327, 0.767, -0.252], [-0.616, 2.024, 0.544], [0.704, 3.182, 0.275], [0.89, 0.034, 0.028], [0.69, -0.912, 1.32], [-0.245, -0.905, 2.023], [1.724, -1.777, 1.397], [-0.811, -1.687, -1.224], [-0.257, -0.847, -2.541], [-1.946, -1.1, -2.298], [-1.544, 2.439, 0.192], [-0.542, 1.832, 1.591], [1.63, 0.708, 0.272], [1.263, -0.67, -0.798], [1.574, -2.365, 2.147]],
 "forces": [[-217.0, -114.1, 230.5], [166.8, 183.3, 138.2], [-293.8, -44.5, -168.5], [60.2, -83.6, -90.7], [23.8, 51.6, -24.6], [21.1, -367.8, 45.6], [178.9, 64.9, -312.7], [-167.6, 5.6, 158.8], [5.0, 17.1, 0.7], [20.6, -23.1, 51.7], [204.1, 65.4, -201.6], [-45.8, -0.5, -76.5], [-23.8, 17.5, 20.7], [-51.8, -20.0, 64.7], [189.7, 121.9, 45.2], [-60.9, 121.1, 110.2], [-9.5, 5.0, 8.4]]}